Binding of pairs of molecules, calculated (gas phase, best geometry found, against the relaxed molecules far apart, ±0.4 kJ/mol):

pair,interaction energy (kJ/mol),closest contact
CS (methanethiol) with Fc1ccccc1 (fluorobenzene),-13.3,H···C 2.78 Å
NC[SiH2]CC=O with CC(N)=O (acetamide),-41.3,N···H 2.02 Å

18
CS and Fc1ccccc1, interaction energy -13.3 kJ/mol
C -0.7137 2.7072 -0.2460
S -2.1407 1.5961 -0.2847
H -0.2577 2.7281 0.7394
H -1.0906 3.6986 -0.4834
H 0.0206 2.4208 -0.9930
H -1.4709 0.4696 -0.0191
F 1.5226 0.1228 2.2298
C 0.9984 -0.5105 1.1677
C 0.0273 -1.4727 1.3787
C -0.5130 -2.1190 0.2713
C -0.0834 -1.7967 -1.0120
C 0.8953 -0.8246 -1.1919
C 1.4485 -0.1713 -0.0957
H -0.2924 -1.6985 2.3848
H -1.2753 -2.8709 0.4143
H -0.5130 -2.2961 -1.8677
H 1.2286 -0.5697 -2.1873
H 2.2095 0.5868 -0.2053

24
NC[SiH2]CC=O and CC(N)=O, interaction energy -41.3 kJ/mol
N 1.0134 0.6448 0.2082
C 0.4974 0.3697 -1.1450
Si -1.1983 1.1379 -1.3219
C -1.1316 2.9182 -0.6765
C -0.0167 3.6610 -1.3222
O 1.1272 3.6411 -0.9212
H 1.8064 0.0363 0.3814
H 1.3356 1.6046 0.2555
H 0.4069 -0.7125 -1.2591
H 1.1659 0.7108 -1.9427
H -2.1986 0.4188 -0.5071
H -1.6385 1.1450 -2.7342
H -2.0890 3.4046 -0.8638
H -0.9495 2.8510 0.3966
H -0.2665 4.2207 -2.2404
C 0.3127 -3.9919 1.6173
C 0.6524 -2.5757 1.2210
N -0.1996 -1.6141 1.6424
O 1.6351 -2.3241 0.5379
H -0.0158 -4.5281 0.7289
H 1.2140 -4.4756 1.9833
H -0.4670 -4.0485 2.3736
H -0.9911 -1.8422 2.2102
H -0.0047 -0.6519 1.3777